# Reaction energies, calculated (gas phase, 298.15 K, ±2 kJ/mol)

reaction: heat of reaction (kJ/mol)
- C=CCN=[N+]=[N-] + chlorine, ClCl = C=CC(Cl)N=[N+]=[N-] + hydrogen chloride, Cl: -122
- C=CCN=[N+]=[N-] + hydrogen bromide, Br = CC(Br)CN=[N+]=[N-]: -80
- C=CCN=[N+]=[N-] + acetylene, C#C = C=CCn1ccnn1: -275
- C=CCN=[N+]=[N-] + hydrogen chloride, Cl = CC(Cl)CN=[N+]=[N-]: -73
- COCNCC#N + water, O = COCNCC(N)=O: -86
- COCNCC#N + methane, C = acetonitrile, CC#N + CNCOC: 5
- COCNCC#N + methane, C = hydrogen cyanide, C#N + CCNCOC: 31
- COCNCC#N + chlorine, ClCl = COCNC(Cl)C#N + hydrogen chloride, Cl: -116
- 2-methoxycarbonylfuran, COC(=O)c1ccco1 + nitric acid, O[N+](=O)[O-] = COC(=O)c1cc([N+](=O)[O-])co1 + water, O: -107
- 2-methoxycarbonylfuran, COC(=O)c1ccco1 + chlorine, ClCl = O=C(OCCl)c1ccco1 + hydrogen chloride, Cl: -117
- 2-methoxycarbonylfuran, COC(=O)c1ccco1 + nitric acid, O[N+](=O)[O-] = COC(=O)c1occc1[N+](=O)[O-] + water, O: -85
- 2-methoxycarbonylfuran, COC(=O)c1ccco1 + methane, C = methyl formate, COC=O + 2-methylfuran, Cc1ccco1: 26
- O=C(O)C(F)Cl + chlorine, ClCl = O=C(O)C(F)(Cl)Cl + hydrogen chloride, Cl: -103
- O=C(O)C(F)Cl + methanol, CO = COC(=O)C(F)Cl + water, O: -24
- O=C(O)C(F)Cl + water, O = O=C(O)C(O)F + hydrogen chloride, Cl: -29
- O=C(O)C(F)Cl = FCCl + carbon dioxide, O=C=O: -51
- CC(=O)OC(C)(C)CO + water, O = acetic acid, CC(=O)O + CC(C)(O)CO: 9
- CC(=O)OC(C)(C)CO + chlorine, ClCl = CC(=O)OC(C)(C)C(O)Cl + hydrogen chloride, Cl: -140
- CC(=O)OC(C)(C)CO = CC(=O)OC(C)(C)C=O + hydrogen, [H][H]: 87
- CC(=O)OC(C)(C)CO + methane, C = ethane, CC + CC(=O)OC(C)CO: 24
- COCC(O)CC(=O)O = COCC(=O)CC(=O)O + hydrogen, [H][H]: 80
- COCC(O)CC(=O)O + methanol, CO = COCC(O)CC(=O)OC + water, O: -21
- COCC(O)CC(=O)O = COCC(C)O + carbon dioxide, O=C=O: -27
- COCC(O)CC(=O)O = COC=CCC(=O)O + water, O: 41
- C#CC1=CC(OC)C1 + methane, C = acetylene, C#C + COC1C=C(C)C1: 31
- C#CC1=CC(OC)C1 + bromine, BrBr = C#CC1(Br)CC(OC)C1Br: -117
- C#CC1=CC(OC)C1 + chlorine, ClCl = C#CC1=CC(Cl)(OC)C1 + hydrogen chloride, Cl: -142
- C#CC1=CC(OC)C1 + hydrogen bromide, Br = C#CC1CC(OC)C1Br: -83
- C1CC(C2CN=NN2)C1 + hydrogen, [H][H] = CCC(C)C1CN=NN1: -143
- C1CC(C2CN=NN2)C1 + hydrogen, [H][H] = CCCCC1CN=NN1: -140
- C1CC(C2CN=NN2)C1 + chlorine, ClCl = ClC1(C2CCC2)CN=NN1 + hydrogen chloride, Cl: -143
- C1CC(C2CN=NN2)C1 + chlorine, ClCl = ClC1CCC1C1CN=NN1 + hydrogen chloride, Cl: -136
- NCC(N)CF + chlorine, ClCl = NCC(N)C(F)Cl + hydrogen chloride, Cl: -133
- NCC(N)CF + chlorine, ClCl = NC(Cl)C(N)CF + hydrogen chloride, Cl: -152
- NCC(N)CF + methane, C = ethylamine, CCN + NCCF: 27
- NCC(N)CF + methane, C = CC(N)CN + fluoromethane, CF: 24
- OCC=Cc1cccs1 + water, O = OCC(O)Cc1cccs1: -44
- OCC=Cc1cccs1 + methane, C = CC=Cc1cccs1 + methanol, CO: 20
- OCC=Cc1cccs1 + hydrogen chloride, Cl = OCC(Cl)Cc1cccs1: -58
- OCC=Cc1cccs1 + hydrogen bromide, Br = OCC(Br)Cc1cccs1: -64
- Cc1cccc(CF)c1 + nitric acid, O[N+](=O)[O-] = Cc1ccc([N+](=O)[O-])c(CF)c1 + water, O: -126
- Cc1cccc(CF)c1 + chlorine, ClCl = Cc1cc(CF)ccc1Cl + hydrogen chloride, Cl: -126
- Cc1cccc(CF)c1 + chlorine, ClCl = Cc1cccc(C(F)Cl)c1 + hydrogen chloride, Cl: -129
- Cc1cccc(CF)c1 + methane, C = fluoromethane, CF + Cc1cccc(C)c1: 16
- Nc1cc(C=O)[nH]n1 + hydroxylamine, NO = Nc1cc(C=NO)[nH]n1 + water, O: -58
- Nc1cc(C=O)[nH]n1 + methanol, CO = COC(O)c1cc(N)n[nH]1: -36
- Nc1cc(C=O)[nH]n1 + chlorine, ClCl = Nc1n[nH]c(C=O)c1Cl + hydrogen chloride, Cl: -110
- Nc1cc(C=O)[nH]n1 + hydrogen cyanide, C#N = N#CC(O)c1cc(N)n[nH]1: -32